## Conformers of CC(=O)[C@@]1(S(=O)(=O)c2nc[nH]n2)SC[C@@H]2CCCC[C@H]21, calculated (gas phase, atoms numbered as in the SMILES, hydrogens last, ±0.1 kcal/mol)

conformer: shape | ΔE (kcal/mol)
- 1: C1-C2-C4-S5 -46°; C2-C4-S5-O6 52°; C4-S5-C8-N9 59°; C14 on C15 equatorial; C4 on C20 equatorial | 0.00
- 2: C1-C2-C4-S5 -42°; C2-C4-S5-O6 -58°; C4-S5-C8-N9 85°; C14 on C15 equatorial; C4 on C20 equatorial | 0.71
- 3: C1-C2-C4-S5 -47°; C2-C4-S5-O6 -174°; C4-S5-C8-N9 -117°; C14 on C15 equatorial; C4 on C20 equatorial | 0.79
- 4: C1-C2-C4-S5 -44°; C2-C4-S5-O6 77°; C4-S5-C8-N9 -81°; C14 on C15 equatorial; C4 on C20 equatorial | 1.23
- 5: C1-C2-C4-S5 -104°; C2-C4-S5-O6 -177°; C4-S5-C8-N9 105°; C14 on C15 equatorial; C4 on C20 equatorial | 1.23